A distorted molecule: computed positions (bohr) and forces (hartree/bohr, ±0.00018); atoms in the order of the SMILES, hydrogens last

# CC(=O)[C@H]1C=C1C(C)C

Energy above the relaxed shape: 0.3510 hartree

21
positions, forces
C -2.091 5.841 1.302 0.0580 -0.0159 0.0719
C -2.504 3.122 0.631 0.3954 0.3103 0.4612
O -3.428 1.969 -0.529 -0.3521 -0.3582 -0.4198
C -0.181 1.238 2.555 -0.2494 -0.0667 -0.1427
C -1.191 -1.527 3.265 0.0031 0.0467 0.0312
C 0.273 -0.984 1.506 0.1007 -0.1255 -0.1426
C 1.661 -2.325 -0.750 0.0668 0.0511 0.0057
C 1.354 -5.280 -0.985 -0.0554 0.0909 -0.0938
C 1.358 -0.653 -3.341 0.0455 0.0028 -0.0020
H 0.050 6.185 0.927 -0.0408 -0.0036 0.0026
H -2.320 6.307 3.607 -0.0025 -0.0161 -0.0705
H -3.242 6.662 0.035 -0.0402 0.0594 -0.0347
H 0.793 2.159 3.440 0.1962 0.1745 0.1872
H -2.762 -2.461 3.712 -0.0531 -0.0348 0.0267
H 3.875 -1.884 -0.549 -0.0428 -0.0138 0.0132
H -0.882 -5.380 -1.536 0.0602 -0.0179 0.0049
H 2.910 -5.804 -2.304 -0.0281 -0.0030 -0.0088
H 1.819 -6.239 0.538 0.0096 -0.0388 0.0845
H 3.002 -1.359 -4.967 -0.0567 0.0175 0.0463
H 1.680 1.631 -3.134 -0.0064 -0.0618 0.0037
H -0.595 -0.979 -3.774 -0.0077 0.0027 -0.0241